# Computed bond lengths and angles (gas phase, atoms numbered as in the SMILES, hydrogens last)

## CN[C@H]1O[C@](Br)(C#N)S[C@@H](Cl)[C@@H]1O/C=N\O

bond: length (Å)
- C1-N2: 1.455
- N2-C3: 1.399
- C3-O4: 1.471
- O4-C5: 1.377
- C5-Br6: 1.939
- C5-C7: 1.474
- C7#N8: 1.158
- C5-S9: 1.817
- S9-C10: 1.811
- C10-Cl11: 1.772
- C10-C12: 1.520
- C12-O13: 1.425
- O13-C14: 1.344
- C14=N15: 1.273
- N15-O16: 1.413
- C12-C3: 1.531

angle: value (degrees)
- C1-N2-C3: 115.3
- N2-C3-O4: 109.7
- N2-C3-C12: 111.3
- O4-C3-C12: 109.2
- C3-O4-C5: 115.0
- O4-C5-Br6: 107.7
- O4-C5-C7: 111.7
- O4-C5-S9: 113.0
- Br6-C5-C7: 107.8
- Br6-C5-S9: 105.8
- C7-C5-S9: 110.4
- C5-C7-N8: 175.7
- C5-S9-C10: 95.6
- S9-C10-Cl11: 105.6

## COCc1ccc(F)s1

bond: length (Å)
- C1-O2: 1.413
- O2-C3: 1.411
- C3-C4: 1.496
- C4:C5: 1.363
- C5:C6: 1.427
- C6:C7: 1.355
- C7-F8: 1.329
- C7:S9: 1.720
- S9:C4: 1.730

angle: value (degrees)
- C1-O2-C3: 112.5
- O2-C3-C4: 113.5
- C3-C4-C5: 128.2
- C3-C4-S9: 120.4
- C5-C4-S9: 111.4
- C4-C5-C6: 113.8
- C5-C6-C7: 110.2
- C6-C7-F8: 126.6
- C6-C7-S9: 114.2
- F8-C7-S9: 119.2
- C7-S9-C4: 90.3

## C[Si](C)(C)[C@H]1C[C@H]2[C@@H](NN)CC[C@H]2[C@](CN)(B(O)OC=O)N1

bond: length (Å)
- C1-Si2: 1.866
- Si2-C3: 1.873
- Si2-C4: 1.868
- Si2-C5: 1.890
- C5-C6: 1.526
- C6-C7: 1.526
- C7-C8: 1.530
- C8-N9: 1.453
- N9-N10: 1.427
- C8-C11: 1.535
- C11-C12: 1.544
- C12-C13: 1.544
- C13-C14: 1.535
- C14-C15: 1.535
- C15-N16: 1.479
- C14-B17: 1.604
- B17-O18: 1.350
- B17-O19: 1.391
- O19-C20: 1.358
- C20=O21: 1.193
- C14-N22: 1.488
- N22-C5: 1.474
- C13-C7: 1.537

angle: value (degrees)
- C1-Si2-C3: 109.7
- C1-Si2-C4: 110.5
- C1-Si2-C5: 110.0
- C3-Si2-C4: 109.8
- C3-Si2-C5: 108.4
- C4-Si2-C5: 108.4
- Si2-C5-C6: 112.1
- Si2-C5-N22: 109.6
- C6-C5-N22: 108.5
- C5-C6-C7: 111.0
- C6-C7-C8: 112.6
- C6-C7-C13: 110.8
- C8-C7-C13: 101.5
- C7-C8-N9: 113.8

## C[Si](C)(C)[C@H]1C[C@@H]2[C@H](NN)CC[C@H]2[C@](CN)(B(O)OC=O)N1

bond: length (Å)
- C1-Si2: 1.871
- Si2-C3: 1.868
- Si2-C4: 1.868
- Si2-C5: 1.888
- C5-C6: 1.548
- C6-C7: 1.529
- C7-C8: 1.550
- C8-N9: 1.461
- N9-N10: 1.432
- C8-C11: 1.543
- C11-C12: 1.530
- C12-C13: 1.526
- C13-C14: 1.549
- C14-C15: 1.538
- C15-N16: 1.461
- C14-B17: 1.584
- B17-O18: 1.351
- B17-O19: 1.385
- O19-C20: 1.360
- C20=O21: 1.192
- C14-N22: 1.495
- N22-C5: 1.475
- C13-C7: 1.528

angle: value (degrees)
- C1-Si2-C3: 110.1
- C1-Si2-C4: 109.9
- C1-Si2-C5: 108.5
- C3-Si2-C4: 110.3
- C3-Si2-C5: 108.8
- C4-Si2-C5: 109.1
- Si2-C5-C6: 113.8
- Si2-C5-N22: 109.0
- C6-C5-N22: 113.4
- C5-C6-C7: 110.0
- C6-C7-C8: 118.7
- C6-C7-C13: 110.8
- C8-C7-C13: 104.9
- C7-C8-N9: 111.7

## CC(C)[C@H](C)Cl

bond: length (Å)
- C1-C2: 1.523
- C2-C3: 1.523
- C2-C4: 1.527
- C4-C5: 1.514
- C4-Cl6: 1.806

angle: value (degrees)
- C1-C2-C3: 110.8
- C1-C2-C4: 111.5
- C3-C2-C4: 113.5
- C2-C4-C5: 114.4
- C2-C4-Cl6: 110.9
- C5-C4-Cl6: 108.6